## Calculated conformers (gas phase, atoms numbered as in the SMILES, hydrogens last, from a machine-learned potential, ±0.004 eV)

### CC(=O)Nc1ncc2c(n1)CO[C@@H]1[C@H](S)CO[C@@H](F)[C@]21C(C)=O

conformer  shape                                                                                                                                                                                   ΔE (eV)
1          C1-C2-N4-C5 0°; C2-N4-C5-N6 -178°; C13-C14-S15-H33 -54°; C18-C20-C21-C22 -17°; O12 on C13 axial; S15 on C14 equatorial; F19 on C18 equatorial; C21 on C20 axial; C8 on C20 equatorial   0.000
2          C1-C2-N4-C5 -1°; C2-N4-C5-N6 2°; C13-C14-S15-H33 149°; C18-C20-C21-C22 -19°; O12 on C13 axial; S15 on C14 equatorial; F19 on C18 equatorial; C21 on C20 axial; C8 on C20 equatorial     0.052
3          C1-C2-N4-C5 1°; C2-N4-C5-N6 179°; C13-C14-S15-H33 150°; C18-C20-C21-C22 -16°; O12 on C13 axial; S15 on C14 equatorial; F19 on C18 equatorial; C21 on C20 axial; C8 on C20 equatorial    0.054
4          C1-C2-N4-C5 180°; C2-N4-C5-N6 171°; C13-C14-S15-H33 -53°; C18-C20-C21-C22 -19°; O12 on C13 axial; S15 on C14 equatorial; F19 on C18 equatorial; C21 on C20 axial; C8 on C20 equatorial  0.133

### c1nc2c(c3nscc13)OCCCC2

conformer  shape                    ΔE (eV)
1          differs in other angles  0.000
2          differs in other angles  0.048
3          differs in other angles  0.139

### C=CC[C@@H](O)SC

conformer  shape                                                                    ΔE (eV)
1          C1-C2-C3-C4 104°; C2-C3-C4-O5 -61°; C3-C4-O5-H14 53°; C3-C4-S6-C7 175°   0.000
2          C1-C2-C3-C4 123°; C2-C3-C4-O5 60°; C3-C4-O5-H14 70°; C3-C4-S6-C7 174°    0.040
3          C1-C2-C3-C4 119°; C2-C3-C4-O5 63°; C3-C4-O5-H14 177°; C3-C4-S6-C7 -58°   0.044
4          C1-C2-C3-C4 131°; C2-C3-C4-O5 179°; C3-C4-O5-H14 173°; C3-C4-S6-C7 -53°  0.048
5          C1-C2-C3-C4 126°; C2-C3-C4-O5 169°; C3-C4-O5-H14 68°; C3-C4-S6-C7 174°   0.059